# Conformers (computed, isolated molecules, atoms numbered as in the SMILES, hydrogens last, machine-learned potential, ±0.4 kJ/mol)

## C[Si](C)(C)[C@H]1CCC[C@H](C(F)F)[C@H](O[C@@H](Cl)[C@H]2CCNC2)C1

conformer	shape	energy above the lowest (kJ/mol)
1	C1-Si2-C5-C6 56°; C8-C9-C10-F11 65°; C9-C13-O14-C15 121°; C13-O14-C15-Cl16 68°; O14-C15-C17-C18 -53°	0.0
2	C1-Si2-C5-C6 -75°; C8-C9-C10-F11 -57°; C9-C13-O14-C15 116°; C13-O14-C15-Cl16 62°; O14-C15-C17-C18 59°	5.0
3	C1-Si2-C5-C6 171°; C8-C9-C10-F11 74°; C9-C13-O14-C15 73°; C13-O14-C15-Cl16 56°; O14-C15-C17-C18 -59°	7.4
4	C1-Si2-C5-C6 -68°; C8-C9-C10-F11 63°; C9-C13-O14-C15 123°; C13-O14-C15-Cl16 66°; O14-C15-C17-C18 60°	7.9
5	C1-Si2-C5-C6 -55°; C8-C9-C10-F11 60°; C9-C13-O14-C15 91°; C13-O14-C15-Cl16 71°; O14-C15-C17-C18 -58°	9.4

## C[Si](C)(C)[C@H]1CCC[C@H](C(F)F)[C@H](O[C@@H](Cl)[C@@H]2CCNC2)C1

conformer	shape	energy above the lowest (kJ/mol)
1	C1-Si2-C5-C6 43°; C8-C9-C10-F11 -176°; C9-C13-O14-C15 123°; C13-O14-C15-Cl16 65°; O14-C15-C17-C18 60°	0.0
2	C1-Si2-C5-C6 -62°; C8-C9-C10-F11 -174°; C9-C13-O14-C15 131°; C13-O14-C15-Cl16 72°; O14-C15-C17-C18 62°	4.6
3	C1-Si2-C5-C6 -76°; C8-C9-C10-F11 -58°; C9-C13-O14-C15 116°; C13-O14-C15-Cl16 62°; O14-C15-C17-C18 58°	7.3
4	C1-Si2-C5-C6 64°; C8-C9-C10-F11 57°; C9-C13-O14-C15 143°; C13-O14-C15-Cl16 78°; O14-C15-C17-C18 176°	7.5
5	C1-Si2-C5-C6 -174°; C8-C9-C10-F11 66°; C9-C13-O14-C15 160°; C13-O14-C15-Cl16 93°; O14-C15-C17-C18 175°	7.6

## C[Si](C)(C)[C@H]1CCC[C@@H](C(F)F)[C@H](O[C@H](Cl)[C@H]2CCNC2)C1

conformer	shape	energy above the lowest (kJ/mol)
1	C1-Si2-C5-C6 -178°; C8-C9-C10-F11 -64°; C9-C13-O14-C15 154°; C13-O14-C15-Cl16 -76°; O14-C15-C17-C18 64°	0.0
2	C1-Si2-C5-C6 177°; C8-C9-C10-F11 73°; C9-C13-O14-C15 158°; C13-O14-C15-Cl16 -72°; O14-C15-C17-C18 -172°	0.4
3	C1-Si2-C5-C6 176°; C8-C9-C10-F11 62°; C9-C13-O14-C15 153°; C13-O14-C15-Cl16 -72°; O14-C15-C17-C18 65°	0.4
4	C1-Si2-C5-C6 59°; C8-C9-C10-F11 73°; C9-C13-O14-C15 152°; C13-O14-C15-Cl16 -71°; O14-C15-C17-C18 -59°	0.8
5	C1-Si2-C5-C6 -61°; C8-C9-C10-F11 -178°; C9-C13-O14-C15 84°; C13-O14-C15-Cl16 -90°; O14-C15-C17-C18 -175°	2.8

## C[Si](C)(C)[C@H]1CCC[C@@H](C(F)F)[C@@H](O[C@H](Cl)[C@H]2CCNC2)C1

conformer	shape	energy above the lowest (kJ/mol)
1	C1-Si2-C5-C6 173°; C8-C9-C10-F11 -66°; C9-C13-O14-C15 -126°; C13-O14-C15-Cl16 -73°; O14-C15-C17-C18 65°	0.0
2	C1-Si2-C5-C6 -70°; C8-C9-C10-F11 -64°; C9-C13-O14-C15 -151°; C13-O14-C15-Cl16 -81°; O14-C15-C17-C18 176°	0.7
3	C1-Si2-C5-C6 -75°; C8-C9-C10-F11 -58°; C9-C13-O14-C15 -126°; C13-O14-C15-Cl16 -69°; O14-C15-C17-C18 180°	2.3
4	C1-Si2-C5-C6 -64°; C8-C9-C10-F11 59°; C9-C13-O14-C15 -113°; C13-O14-C15-Cl16 -70°; O14-C15-C17-C18 57°	3.0

## C[S@](=O)c1ncccc1CC#N

conformer	shape	energy above the lowest (kJ/mol)
1	C1-S2-C4-N5 -70°; C8-C9-C10-C11 0°	0.0
2	C1-S2-C4-N5 -82°; C8-C9-C10-C11 101°	0.7
3	C1-S2-C4-N5 -51°; C8-C9-C10-C11 -101°	7.9

## Nc1c(S)cncc1Cc1ccc2ccccc2c1

conformer	shape	energy above the lowest (kJ/mol)
1	H20-N1-C2-C3 155°; C2-C3-S4-H22 72°; C7-C8-C9-C10 -118°; C8-C9-C10-C11 47°	0.0
2	H20-N1-C2-C3 154°; C2-C3-S4-H22 72°; C7-C8-C9-C10 -114°; C8-C9-C10-C11 52°	0.0
3	H20-N1-C2-C3 155°; C2-C3-S4-H22 71°; C7-C8-C9-C10 -116°; C8-C9-C10-C11 -147°	1.5
4	H20-N1-C2-C3 12°; C2-C3-S4-H22 -91°; C7-C8-C9-C10 -117°; C8-C9-C10-C11 48°	2.6